Dissociation curves of C=C=CCBr and C#N (hydrogen cyanide), Br···H, calculated (gas phase, molecules kept rigid in the shapes that they have in contact, zero with the same shapes far apart, from a machine-learned potential, ±0.1 kcal/mol)

distance (Å): energy (kcal/mol)
2.36: -3.3
2.56: -4.6
2.76: -4.9
2.96: -4.7
3.16: -4.3
3.46: -3.6
3.76: -2.9
4.26: -2.0
4.76: -1.3
5.76: -0.5
6.76: -0.2
8.76: -0.1